## Enthalpies of isomers (calculated, isolated molecules, 298.15 K)

### C7H13NOS (±0.009 eV)

| isomer | enthalpy above the lowest of these (eV) |
| --- | --- |
| C=C(C)/C(C[S@@](C)=O)=N/C | 0.000 |
| C=C(C)/C(C[S@@](C)=O)=N\C | 0.037 |

### C10H18N2OS (±0.01 eV)

| isomer | enthalpy above the lowest of these (eV) |
| --- | --- |
| C1CC[C@@H]2OCN[C@@]23NCSC[C@H]3C1 | 0.000 |
| C1CC[C@@H]2OCN[C@]23NCSC[C@@H]3C1 | 0.068 |
| C1CC[C@@H]2OCN[C@@]23NCSC[C@@H]3C1 | 0.184 |
| C1CC[C@@H]2OCN[C@]23NCSC[C@H]3C1 | 0.510 |

### C7H10O3S (±0.009 eV)

| isomer | enthalpy above the lowest of these (eV) |
| --- | --- |
| CC#C[C@@H](O)C(=O)C[S@](C)=O | 0.000 |
| CC#C[C@@H](O)C(=O)C[S@@](C)=O | 0.009 |

### C7H9N3O (±0.009 eV)

| isomer | enthalpy above the lowest of these (eV) |
| --- | --- |
| NNc1ccccc1/C=N/O | 0.000 |
| NNc1ccccc1/C=N\O | 0.202 |

### C6H9NO3 (±0.02 eV)

| isomer | enthalpy above the lowest of these (eV) |
| --- | --- |
| CC(=O)/C=C(/O)NC(C)=O | 0.000 |
| CCC(=O)/C=C(\O)C(N)=O | 0.184 |
| CCC(=O)C(=O)CC(N)=O | 0.420 |
| NC(=O)C/C=C\C(=O)CO | 0.869 |
| NC/C=C/C(=O)CC(=O)O | 0.927 |
| NC(=O)CC(=O)/C=C/CO | 0.966 |
| CC(=O)/C=N/COC(C)=O | 1.115 |
| O=C(O)C/C=N/C[C@@H]1CO1 | 2.041 |
| NCC(=O)C(=O)C[C@@H]1CO1 | 2.508 |
| COC(=O)/C=N/C[C@@H]1CO1 | 2.726 |
| CCC(=O)/C=C\C[N+](=O)[O-] | 3.979 |
| CC/C=C/C(=O)C[N+](=O)[O-] | 4.081 |

### C11H21N3O (±0.011 eV)

| isomer | enthalpy above the lowest of these (eV) |
| --- | --- |
| N[C@@H]1CCOCN1/C=C/[C@@H]1CCCCN1 | 0.000 |
| N[C@@H]1CCOCN1/C=C/[C@H]1CCCCN1 | 0.008 |
| N[C@@H]1CCOCN1/C=C\[C@@H]1CCCCN1 | 0.120 |
| N[C@@H]1CCOCN1/C=C\[C@H]1CCCCN1 | 0.181 |